Conformers, computed (isolated molecules, atoms numbered as in the SMILES, hydrogens last, ±0.4 kJ/mol)

**C(#C[C@@H]1CCC[C@@H]2NCC[C@@H]2C1)c1cnsc1**

conformer: shape; ΔE (kJ/mol)
- 1: differs in other angles; 0.0
- 2: differs in other angles; 1.8
- 3: differs in other angles; 6.5
- 4: differs in other angles; 8.4
- 5: differs in other angles; 9.0

**C(#C[C@@H]1CCC[C@@H]2NCC[C@H]2C1)c1cnsc1**

- 1: differs in other angles; 0.0
- 2: differs in other angles; 17.2
- 3: differs in other angles; 19.4

**C(#C[C@@H]1CCC[C@H]2NCC[C@H]2C1)c1cnsc1**

- 1: differs in other angles; 0.0
- 2: differs in other angles; 12.9
- 3: differs in other angles; 13.0
- 4: differs in other angles; 17.6
- 5: differs in other angles; 19.1